**Computed proton affinities of NCC#CCC=O (isolated molecules, 298.15 K, ±0.019 eV)**

ion formed	atom	proton affinity (eV)
[NH3+]CC#CCC=O	N	9.538